## Tautomeric equilibria, computed (isolated molecules, 298.15 K, from a machine-learned potential, ±3 kJ/mol)

tautomer A	tautomer B	ΔH (A to B) (kJ/mol)	ΔG (A to B) (kJ/mol)	B at equilibrium (%)
C=C(O)Nc1ccc2cc(C(=O)O)oc2c1	CC(=O)Nc1ccc2cc(C(=O)O)oc2c1	-101	-103	>99
C=C(O)N=C1C=CC2=CC(C(=O)O)OC2=C1	CC(=O)Nc1ccc2cc(C(=O)O)oc2c1	-207	-211	>99
CC(=O)N=C1C=CC2=CC(C(=O)O)OC2=C1	CC(=O)Nc1ccc2cc(C(=O)O)oc2c1	-140	-140	>99
C=C(O)N=C1C=c2oc(C(=O)O)cc2=CC1	CC(=O)Nc1ccc2cc(C(=O)O)oc2c1	-223	-226	>99
CC(O)=CSCN(C)C	CC(=O)CSCN(C)C	-22	-24	>99
C=C(O)CSCN(C)C	CC(=O)CSCN(C)C	-32	-37	>99